Bond dissociation enthalpies, computed (isolated molecules, 298.15 K, machine-learned potential, ±1.9 kJ/mol)

CC1CCN(CO)C1

bond: radicals formed | bond dissociation enthalpy (kJ/mol)
C-C: [CH3] (methyl radical) + OCN1C[CH]CC1 | 364.8
C-N: CC1CC[N]C1 + [CH2]O | 329.6
C-O: [CH2]N1CCC(C)C1 + [OH] (hydroxyl radical) | 374.4
C-H: [CH2]C1CCN(CO)C1 + [H] (hydrogen atom) | 424.8
C-H: C[C]1CCN(CO)C1 + [H] (hydrogen atom) | 400.1
C-H: CC1[CH]CN(CO)C1 + [H] (hydrogen atom) | 408.1
C-H: CC1C[CH]N(CO)C1 + [H] (hydrogen atom) | 378.9
C-H: CC1CCN([CH]O)C1 + [H] (hydrogen atom) | 390.0
O-H: CC1CCN(C[O])C1 + [H] (hydrogen atom) | 439.2
C-H: CC1[CH]N(CO)CC1 + [H] (hydrogen atom) | 377.5

CC(=O)SCC(N)=O

C-C: [CH3] (methyl radical) + NC(=O)CS[C]=O | 360.8
C-S: C[C]=O (acetyl radical) + NC(=O)C[S] | 320.0
C-S: CC(=O)[S] + [CH2]C(N)=O | 315.6
C-C: [CH2]SC(C)=O + N[C]=O | 345.7
C-N: CC(=O)SC[C]=O + [NH2] (amino radical) | 421.9
C-H: [CH2]C(=O)SCC(N)=O + [H] (hydrogen atom) | 405.8
C-H: CC(=O)S[CH]C(N)=O + [H] (hydrogen atom) | 391.0
N-H: CC(=O)SCC([NH])=O + [H] (hydrogen atom) | 479.3

C#CCSCSC

C-C: [C]#C + [CH2]SCSC | 491.7
C-S: C#C[CH2] + CSC[S] | 261.8
C-S: C#CC[S] + [CH2]SC | 289.5
C-S: C#CCS[CH2] + C[S] | 284.2
C-S: C#CCSC[S] + [CH3] (methyl radical) | 312.8
C-H: [C]#CCSCSC + [H] (hydrogen atom) | 557.8
C-H: C#C[CH]SCSC + [H] (hydrogen atom) | 355.4
C-H: C#CCS[CH]SC + [H] (hydrogen atom) | 382.0
C-H: C#CCSCS[CH2] + [H] (hydrogen atom) | 395.5